**Isomers of C11H10O, calculated (isolated molecules, 298.15 K, machine-learned potential, ±0.9 kJ/mol)**

isomer: enthalpy above the lowest of these (kJ/mol)
C#CCO/C=C/c1ccccc1: 0
C#CCO/C=C\c1ccccc1: 1